Computed positions (Å) and forces (eV/Å, ±0.009), distorted molecules. Atoms in the order of the SMILES, hydrogens last

C[Si](C)(C)[C@H]1N[C@@H]1B(O)O:

Energy above the relaxed shape: 0.39 eV

{"atoms": ["C", "Si", "C", "C", "C", "N", "C", "B", "O", "O", "H", "H", "H", "H", "H", "H", "H", "H", "H", "H", "H", "H", "H", "H"],
 "positions": [[0.14, 2.07, 1.04], [1.0, 0.7, 0.02], [2.73, 0.37, 0.76], [1.17, 1.31, -1.76], [-0.04, -0.83, 0.06], [-0.75, -1.25, 1.29], [-1.57, -0.75, 0.21], [-2.41, -1.78, -0.51], [-3.26, -1.48, -1.54], [-2.25, -3.11, -0.12], [0.02, 1.74, 2.07], [0.84, 2.94, 1.08], [-0.78, 2.41, 0.63], [3.21, -0.52, 0.2], [3.34, 1.21, 0.7], [2.59, 0.04, 1.83], [1.7, 0.53, -2.33], [1.83, 2.19, -1.81], [0.22, 1.53, -2.2], [0.3, -1.68, -0.51], [-0.65, -0.53, 2.0], [-1.95, 0.27, 0.25], [-3.72, -2.25, -1.85], [-1.68, -3.12, 0.61]],
 "forces": [[1.87, -0.16, 0.24], [0.2, 1.02, -0.13], [-1.45, -3.16, -0.06], [1.21, -0.26, 0.6], [-0.76, -0.1, 0.28], [0.51, 0.18, 0.83], [0.62, 1.65, -0.69], [-0.51, -2.22, -0.48], [0.59, 0.62, 0.69], [-1.62, 1.0, -2.13], [-0.25, 0.05, 0.06], [-0.49, -0.55, -0.1], [-0.78, 0.17, -0.27], [-0.62, 1.47, 0.89], [1.08, 1.29, -0.03], [0.33, 0.38, -0.96], [-0.34, 0.16, -0.07], [-0.4, -0.28, 0.1], [-0.43, 0.05, -0.31], [0.1, -0.27, -0.11], [-0.02, -0.32, -0.15], [0.1, -0.03, 0.3], [-0.28, -0.56, -0.24], [1.35, -0.11, 1.77]]}

NC(=O)/C=C/C(=O)OCO:

Energy above the relaxed shape: 0.29 eV

{"atoms": ["N", "C", "O", "C", "C", "C", "O", "O", "C", "O", "H", "H", "H", "H", "H", "H", "H"],
 "positions": [[-2.89, -0.23, 2.57], [-1.62, 0.24, 2.3], [-0.96, 0.85, 3.1], [-1.1, -0.06, 0.92], [0.1, 0.35, 0.56], [0.6, 0.02, -0.77], [0.01, -0.54, -1.64], [1.86, 0.53, -0.98], [2.37, 0.31, -2.33], [2.53, -1.02, -2.56], [-3.27, -0.1, 3.49], [-3.36, -0.72, 1.88], [-1.74, -0.6, 0.23], [0.79, 0.82, 1.22], [3.29, 0.78, -2.31], [1.65, 0.73, -3.05], [1.7, -1.42, -2.65]],
 "forces": [[2.08, 1.14, 0.39], [-0.93, -0.62, -0.31], [0.42, 0.45, 0.67], [-1.14, -0.09, 0.53], [0.27, -0.59, 0.0], [1.81, 1.3, -0.76], [-0.89, -0.82, -0.66], [-0.75, -0.09, 0.34], [-3.19, -0.81, 0.24], [2.48, -0.1, -0.06], [-0.08, -0.03, -0.01], [-1.07, -0.9, -0.95], [0.22, 0.11, -0.01], [0.15, 0.47, 0.5], [1.89, 0.97, -0.2], [0.5, 0.19, 0.5], [-1.77, -0.59, -0.2]]}

C=C(C)[C@H]1C(=O)NC(=O)[C@H]1C1CCC1:

Energy above the relaxed shape: 0.52 eV

{"atoms": ["C", "C", "C", "C", "C", "O", "N", "C", "O", "C", "C", "C", "C", "C", "H", "H", "H", "H", "H", "H", "H", "H", "H", "H", "H", "H", "H", "H", "H"],
 "positions": [[-0.3, 1.37, 2.39], [-0.72, 1.32, 1.12], [-0.56, 2.48, 0.18], [-1.4, 0.08, 0.6], [-2.66, 0.47, -0.17], [-3.69, 0.89, 0.28], [-2.38, 0.31, -1.52], [-1.14, -0.24, -1.79], [-0.65, -0.35, -2.88], [-0.57, -0.7, -0.45], [0.94, -0.63, -0.36], [1.62, -1.3, 0.85], [2.75, -1.75, -0.1], [1.78, -1.55, -1.28], [0.2, 2.25, 2.78], [-0.44, 0.54, 3.06], [-1.54, 2.89, -0.08], [-0.08, 2.18, -0.75], [0.03, 3.27, 0.64], [-1.68, -0.56, 1.44], [-3.01, 0.61, -2.24], [-0.86, -1.76, -0.39], [1.36, 0.61, -0.47], [1.04, -2.16, 1.2], [1.88, -0.68, 1.71], [3.56, -1.02, -0.13], [3.18, -2.74, 0.05], [1.23, -2.47, -1.5], [2.15, -1.14, -2.21]],
 "forces": [[0.0, 0.02, 0.02], [0.0, 0.0, 0.0], [0.0, 0.04, -0.02], [-0.01, -0.03, 0.0], [0.03, -0.01, 0.04], [-0.03, 0.01, 0.01], [0.01, -0.01, -0.04], [0.0, 0.0, -0.07], [-0.02, 0.0, 0.05], [0.11, 0.25, 0.0], [1.05, 3.04, -0.31], [0.09, 0.22, -0.01], [-0.03, -0.01, 0.0], [0.08, 0.2, -0.03], [-0.01, -0.02, -0.01], [0.0, 0.01, -0.01], [-0.01, 0.01, 0.01], [-0.02, 0.01, 0.02], [-0.01, -0.01, 0.0], [0.0, 0.01, 0.0], [0.0, 0.0, 0.0], [0.05, -0.01, 0.01], [-1.2, -3.67, 0.33], [-0.05, -0.02, -0.01], [0.0, -0.02, -0.01], [0.0, 0.01, 0.0], [0.0, -0.01, 0.0], [-0.04, 0.01, 0.01], [-0.01, -0.02, 0.02]]}

CC(=O)C/C(=N/O)c1ccc(Cl)cc1:

Energy above the relaxed shape: 1.62 eV

{"atoms": ["C", "C", "O", "C", "C", "N", "O", "C", "C", "C", "C", "Cl", "C", "C", "H", "H", "H", "H", "H", "H", "H", "H", "H", "H"],
 "positions": [[-2.59, 0.65, 0.57], [-1.7, 0.34, 1.65], [-1.51, 1.12, 2.63], [-1.04, -1.01, 1.67], [-0.33, -1.32, 0.32], [-0.75, -2.42, -0.18], [-0.11, -2.69, -1.43], [0.56, -0.39, -0.3], [0.82, -0.13, -1.51], [1.67, 0.9, -2.03], [2.38, 1.67, -1.17], [3.48, 2.82, -1.67], [2.27, 1.42, 0.19], [1.33, 0.54, 0.61], [-3.27, -0.27, 0.26], [-2.05, 0.81, -0.39], [-3.17, 1.52, 0.76], [-0.28, -0.99, 2.45], [-1.77, -1.73, 1.79], [-0.44, -3.58, -1.61], [0.25, -0.68, -2.29], [1.89, 1.08, -3.11], [2.87, 2.06, 0.87], [1.25, 0.41, 1.72]],
 "forces": [[-1.55, -1.72, -3.32], [1.3, 1.61, 4.32], [-0.52, -1.97, -2.84], [2.77, 1.79, -1.65], [-1.99, -0.32, 1.12], [0.48, -0.72, -0.94], [-0.47, -0.16, 0.56], [2.09, 2.61, 8.16], [-0.13, 0.61, -9.52], [-0.02, -0.47, -0.8], [-0.08, -0.78, 0.53], [0.95, 1.12, -0.71], [-0.04, 1.0, 0.73], [-0.91, -2.16, 1.74], [1.12, 1.66, 0.98], [0.0, 0.01, 0.7], [-0.64, 0.69, 0.3], [-0.26, -0.26, 0.28], [-1.34, -1.7, 0.48], [0.0, -0.05, -0.07], [0.74, 0.41, 0.57], [-0.77, -0.57, 0.8], [-0.61, -0.7, -0.28], [-0.14, 0.06, -1.15]]}

CSC(=N)CC=O:

Energy above the relaxed shape: 0.78 eV

{"atoms": ["C", "S", "C", "N", "C", "C", "O", "H", "H", "H", "H", "H", "H", "H"],
 "positions": [[-2.25, 0.03, 1.1], [-1.37, -0.63, -0.29], [0.14, 0.44, -0.19], [0.16, 1.31, 0.72], [1.14, 0.05, -1.22], [2.05, -0.97, -0.53], [3.18, -0.97, -0.52], [-2.48, 1.12, 1.01], [-1.71, -0.13, 2.04], [-3.26, -0.59, 1.14], [1.04, 1.76, 0.62], [0.61, -0.4, -2.09], [1.73, 0.88, -1.49], [1.42, -1.92, -0.2]],
 "forces": [[-2.42, -0.49, 0.57], [1.3, 0.89, -0.12], [-2.74, -1.42, -0.24], [-0.23, -0.29, -0.03], [-0.43, -0.97, 0.63], [-8.01, -2.49, -1.11], [6.97, 0.54, 0.45], [0.2, -0.95, -0.11], [-0.06, -0.02, -0.22], [2.03, 1.34, -0.03], [1.15, 1.04, 0.26], [0.57, 0.18, 0.56], [0.78, 1.2, -0.62], [0.88, 1.44, 0.02]]}

COc1ccc(/C=C/C(=O)Cc2ccco2)cc1:

Energy above the relaxed shape: 2.93 eV

{"atoms": ["C", "O", "C", "C", "C", "C", "C", "C", "C", "O", "C", "C", "C", "C", "C", "O", "C", "C", "H", "H", "H", "H", "H", "H", "H", "H", "H", "H", "H", "H", "H", "H"],
 "positions": [[4.84, 3.69, 0.93], [4.1, 2.43, 1.34], [2.94, 2.17, 0.9], [2.29, 2.96, -0.12], [1.08, 2.46, -0.43], [0.46, 1.35, -0.03], [-0.96, 0.94, -0.52], [-1.67, -0.05, -0.15], [-3.01, -0.33, -0.73], [-3.4, 0.44, -1.63], [-3.68, -1.53, -0.28], [-2.97, -2.87, -0.44], [-2.76, -3.68, -1.37], [-1.82, -4.73, -1.11], [-1.5, -4.32, 0.2], [-2.14, -3.26, 0.61], [1.19, 0.61, 0.97], [2.38, 0.99, 1.39], [4.18, 4.51, 1.19], [4.94, 3.6, -0.18], [5.76, 3.78, 1.47], [2.7, 3.91, -0.51], [0.45, 3.02, -1.25], [-1.32, 1.61, -1.29], [-1.29, -0.77, 0.54], [-3.92, -1.43, 0.78], [-4.65, -1.68, -0.8], [-3.33, -3.62, -2.45], [-1.47, -5.56, -1.53], [-0.88, -4.74, 0.95], [0.65, -0.26, 1.28], [2.92, 0.48, 2.17]],
 "forces": [[-2.44, -1.69, -0.87], [5.29, 2.23, 1.76], [-2.29, 1.5, -3.14], [2.71, -0.65, 2.8], [-3.95, 3.28, -5.3], [-1.43, -3.49, 2.11], [4.54, 4.45, -0.95], [-1.83, -3.2, 1.45], [1.81, 2.57, -2.45], [-0.53, -1.45, 1.32], [-2.14, -2.68, 0.25], [0.31, 4.76, 5.26], [-1.85, -4.41, -10.49], [-0.94, 5.33, 6.04], [0.48, -2.38, -2.18], [-0.87, 1.48, 0.32], [-4.53, -0.88, -2.32], [2.12, 0.53, 1.4], [0.04, 0.19, -0.11], [0.3, 0.33, 0.82], [0.32, -0.52, 0.18], [-0.38, -0.8, 0.2], [1.38, -0.64, 1.5], [-0.16, -0.05, 0.12], [0.02, -0.36, 0.51], [0.06, 0.04, 0.0], [0.35, 0.48, 0.15], [1.44, 0.05, 2.89], [1.09, -3.03, -2.2], [0.65, -0.5, 0.49], [0.46, -0.4, 0.61], [-0.02, -0.08, -0.15]]}

OB(O)COCCCl:

Energy above the relaxed shape: 0.29 eV

{"atoms": ["O", "B", "O", "C", "O", "C", "C", "Cl", "H", "H", "H", "H", "H", "H", "H", "H"],
 "positions": [[0.46, -3.4, -0.54], [-0.19, -2.25, -0.26], [-1.49, -2.21, -0.03], [0.66, -0.91, -0.24], [-0.21, 0.21, 0.04], [0.46, 1.38, 0.13], [-0.59, 2.47, 0.41], [0.25, 4.07, 0.48], [-0.16, -4.2, -0.52], [-1.77, -1.32, 0.19], [1.17, -0.71, -1.22], [1.5, -0.91, 0.52], [1.25, 1.37, 0.86], [0.97, 1.63, -0.84], [-1.09, 2.25, 1.35], [-1.29, 2.52, -0.4]],
 "forces": [[-1.35, -2.41, -0.01], [1.72, 0.59, -0.34], [-1.67, -0.43, 0.34], [0.89, 0.72, -0.24], [-0.75, -2.31, 0.08], [0.53, 2.3, -1.22], [1.27, -0.32, 0.48], [-0.39, -0.5, 0.12], [1.52, 2.03, -0.05], [-0.16, 0.42, 0.03], [-0.41, -0.34, 0.71], [-0.69, -0.13, -0.48], [0.14, 0.03, 0.57], [-0.33, -0.09, 0.52], [0.09, 0.37, -0.16], [-0.42, 0.07, -0.36]]}

C/N=C(/CC(C)(C)C)c1ccco1:

Energy above the relaxed shape: 1.83 eV

{"atoms": ["C", "N", "C", "C", "C", "C", "C", "C", "C", "C", "C", "C", "O", "H", "H", "H", "H", "H", "H", "H", "H", "H", "H", "H", "H", "H", "H", "H", "H", "H"],
 "positions": [[-1.29, -2.45, -1.8], [-0.29, -1.45, -1.81], [-0.41, -0.38, -0.99], [0.58, 0.73, -1.08], [1.59, 0.69, 0.14], [0.93, 0.94, 1.42], [2.64, 1.7, -0.18], [2.32, -0.71, 0.19], [-1.56, -0.11, -0.14], [-2.52, -0.94, 0.62], [-3.25, -0.06, 1.39], [-2.92, 1.3, 1.05], [-1.83, 1.21, 0.15], [-1.0, -3.12, -0.96], [-1.16, -3.06, -2.71], [-2.31, -2.11, -1.65], [0.12, 1.67, -1.07], [1.15, 0.51, -1.98], [0.23, 0.23, 1.74], [0.48, 1.88, 1.33], [1.77, 1.01, 2.24], [3.42, 1.79, 0.66], [3.26, 1.45, -1.12], [2.26, 2.74, -0.24], [2.7, -1.03, -0.71], [1.6, -1.54, 0.39], [3.05, -0.71, 0.91], [-2.47, -2.0, 0.63], [-4.04, -0.23, 2.13], [-3.25, 2.17, 1.29]],
 "forces": [[0.8, -1.56, 0.57], [0.4, 3.59, 1.87], [-0.75, -1.7, -2.26], [1.41, -2.13, 1.01], [1.08, -2.63, -2.12], [2.87, 0.75, 2.11], [2.45, 1.3, 0.07], [-4.23, 0.44, 0.37], [-2.84, -1.4, 2.14], [3.27, 1.76, -1.97], [-1.45, 3.56, 0.58], [3.44, -8.63, -2.03], [-1.21, 0.14, 0.59], [-0.57, 0.05, -0.32], [-0.39, 0.28, 0.16], [-0.32, 0.12, -0.1], [-0.63, 1.18, -0.32], [0.14, 0.4, -0.26], [-1.03, -1.18, 0.31], [-0.91, 1.57, 0.45], [-1.63, -0.06, -1.31], [-0.9, -0.41, -0.87], [-1.16, 0.44, 1.29], [0.0, -0.56, -0.35], [1.31, -0.25, -2.6], [0.33, 0.77, 0.33], [1.82, 0.06, 1.87], [-0.2, -0.3, 0.1], [0.48, -0.33, -0.58], [-1.59, 4.7, 1.25]]}